**Conformers of C=CC(=O)/C=C\[C@@H](O)C1CCC1, calculated (isolated molecules, atoms numbered as in the SMILES, hydrogens last, from a machine-learned potential, ±0.004 eV)**

conformer,shape,ΔE (eV)
1,C1-C2-C3-O4 -1°; C2-C3-C5-C6 161°; C5-C6-C7-O8 72°; C6-C7-O8-H19 -71°; C6-C7-C9-C10 -70°; hydrogen bond O8-H···O4 1.96 Å,0.000
2,C1-C2-C3-O4 170°; C2-C3-C5-C6 155°; C5-C6-C7-O8 76°; C6-C7-O8-H19 -70°; C6-C7-C9-C10 -69°; hydrogen bond O8-H···O4 2.00 Å,0.000
3,C1-C2-C3-O4 170°; C2-C3-C5-C6 154°; C5-C6-C7-O8 77°; C6-C7-O8-H19 -69°; C6-C7-C9-C10 66°; hydrogen bond O8-H···O4 2.01 Å,0.005
4,C1-C2-C3-O4 170°; C2-C3-C5-C6 155°; C5-C6-C7-O8 76°; C6-C7-O8-H19 -70°; C6-C7-C9-C10 168°; hydrogen bond O8-H···O4 2.01 Å,0.019
5,C1-C2-C3-O4 -1°; C2-C3-C5-C6 176°; C5-C6-C7-O8 -40°; C6-C7-O8-H19 60°; C6-C7-C9-C10 66°; hydrogen bond O8-H···O4 1.80 Å,0.040